Electron affinities of radicals, calculated (gas phase, 298.15 K, machine-learned potential, ±0.5 kcal/mol)

radical	anion	electron affinity (kcal/mol)
COC(=O)C(=O)[C]1CC1	COC(=O)C(=O)[C-]1CC1	49.1
COC(=O)C(=O)[C]1CO1	COC(=O)C(=O)[C-]1CO1	45.1